## Enthalpies of isomers, computed (gas phase, 298.15 K)

### C10H11ClO (±2 kJ/mol)

isomer	enthalpy above the lowest of these (kJ/mol)
Cl[C@H]1C[C@H](c2ccccc2)CO1	0
Cl[C@H]1CO[C@H](c2ccccc2)C1	13

### C6H11NOS (±0.8 kJ/mol)

isomer	enthalpy above the lowest of these (kJ/mol)
CN(/C=C/[C@H]1CO1)CS	0
CN(/C=C\[C@H]1CO1)CS	16

### C12H14O2S2 (±3 kJ/mol)

isomer	enthalpy above the lowest of these (kJ/mol)
C=C[C@H](S/C=C/S(C)(=O)=O)c1ccccc1	0
C=C[C@H](S/C=C/Oc1ccccc1)[S@@](C)=O	81

### C3H8B2O5 (±0.8 kJ/mol)

isomer	enthalpy above the lowest of these (kJ/mol)
OB(O)/C=C(\O)CB(O)O	0
OB(O)/C=C(/O)CB(O)O	19

### C6H12ClN (±1.5 kJ/mol)

isomer	enthalpy above the lowest of these (kJ/mol)
CC(C)(C)C/N=C\Cl	0
CC(C)/C=N/CCCl	17
CC/C=C/N(C)CCl	47
CN(C)/C=C/CCCl	64

### C15H24FN5O3 (±1.4 kJ/mol)

isomer	enthalpy above the lowest of these (kJ/mol)
C[C@](/C=N/O)(CCCO)[C@@]1(NN)Nc2ncccc2C[C@H](F)CO1	0
C[C@](/C=N/O)(CCCO)[C@]1(NN)Nc2ncccc2C[C@@H](F)CO1	4
C[C@](/C=N\O)(CCCO)[C@]1(NN)Nc2ncccc2C[C@H](F)CO1	13
C[C@](/C=N\O)(CCCO)[C@@]1(NN)Nc2ncccc2C[C@H](F)CO1	14